Calculated deprotonation enthalpies (isolated molecules, 298.15 K, from a machine-learned potential, ±2 kJ/mol):

**FC(F)(F)C1CCC(S)C(Cc2ccccc2)C1**

ion formed	atom	deprotonation enthalpy (kJ/mol)
FC(F)(F)C1CCC([S-])C(Cc2ccccc2)C1	S	1429

**N#CC1CC(C(=O)O)CCC1O**

ion formed	atom	deprotonation enthalpy (kJ/mol)
N#CC1CC(C(=O)[O-])CCC1O	O	1393
N#CC1C[C-](C(=O)O)CCC1O	C	1488
N#CC1CC(C(=O)O)CCC1[O-]	O	1492
N#C[C-]1CC(C(=O)O)CCC1O	C	1524

**N#CC1CC(S)CCC1C(F)(F)F**

ion formed	atom	deprotonation enthalpy (kJ/mol)
N#CC1CC([S-])CCC1C(F)(F)F	S	1409
N#C[C-]1CC(S)CCC1C(F)(F)F	C	1502

**N#CC1CCC(C2CC2)C(C2CC2)C1**

ion formed	atom	deprotonation enthalpy (kJ/mol)
N#C[C-]1CCC(C2CC2)C(C2CC2)C1	C	1564